Relaxed molecules: calculated positions (Å); atoms in no particular order

atom x y z
C1 1.306 -1.354 -4.985
C2 -0.023 0.528 3.023
C3 0.020 -0.530 -3.022
H4 1.322 -0.359 -5.433
H5 1.331 -2.085 -5.793
C6 -0.054 1.532 4.133
H7 2.207 -1.468 -4.386
H8 -0.008 0.516 -3.318
C9 -0.028 0.828 1.716
C10 -1.301 1.342 4.994
H11 0.053 -1.877 -1.415
H12 0.031 -1.201 0.951
H13 -2.210 1.444 4.401
C14 0.049 -1.532 -4.134
C15 -0.003 0.152 -0.655
H16 -2.106 -1.556 -4.415
H17 2.103 1.581 4.398
H18 0.067 -2.531 -3.690
H19 -1.303 0.348 5.446
H20 -1.187 -2.135 -5.812
C21 0.002 -0.157 0.656
H22 1.269 0.431 5.445
H23 -0.086 2.529 3.686
H24 -0.057 1.872 1.415
C25 -1.201 -1.405 -5.002
H26 1.188 2.156 5.797
H27 0.005 -0.518 3.321
C28 1.205 1.422 4.991
C29 0.025 -0.833 -1.715
H30 -0.032 1.196 -0.950
H31 -1.252 -0.411 -5.449
H32 -1.330 2.075 5.801

Bonds of each atom but hydrogen, with their lengths:
C1: H4 1.091, H5 1.090, H7 1.088, C14 1.528
C2: C6 1.497, C9 1.341, H27 1.088
C3: H8 1.087, C14 1.497, C29 1.342
C6: C2 1.497, C10 1.527, H23 1.093, C28 1.528
C9: C2 1.341, C21 1.447, H24 1.087
C10: C6 1.527, H13 1.090, H19 1.092, H32 1.091
C14: C1 1.528, C3 1.497, H18 1.093, C25 1.527
C15: C21 1.347, C29 1.447, H30 1.085
C21: C9 1.447, H12 1.085, C15 1.347
C25: C14 1.527, H16 1.089, H20 1.091, H31 1.091
C28: C6 1.528, H17 1.088, H22 1.092, H26 1.090
C29: C3 1.342, H11 1.087, C15 1.447

Double bonds: C2=C9, C3=C29, C15=C21

C2=C9 E: C6 and C21 on opposite sides
C21=C15 E: C9 and C29 on opposite sides
C29=C3 E: C15 and C14 on opposite sides

SMILES: CC(C)/C=C/C=C/C=C/C(C)C

Atoms in the order of the SMILES: C10, C6, C28, C2, C9, C21, C15, C29, C3, C14, C1, C25


atom x y z
O1 -0.478 1.176 1.758
C2 0.131 2.520 -1.267
C3 -1.484 0.705 -0.372
C4 -0.412 1.130 -1.342
H5 -0.320 2.007 -3.388
H6 -1.771 2.521 -2.414
C7 1.779 -1.108 1.883
H8 -0.275 3.166 -0.502
C9 2.223 -1.623 0.544
H10 0.008 -0.994 3.082
H11 1.182 2.654 -1.467
N12 -2.215 -0.430 -0.934
H13 -3.096 -0.565 -0.455
H14 0.287 0.347 -1.607
C15 0.314 -1.462 2.149
H16 -2.425 -0.243 -1.906
N17 -0.548 -0.989 1.090
H18 2.394 -3.209 -0.428
O19 2.623 -0.958 -0.375
H20 1.907 -0.029 1.888
H21 0.190 -2.538 2.235
H22 2.406 -1.552 2.656
C23 -0.806 0.330 0.940
H24 -2.114 1.572 -0.149
H25 -0.835 -1.589 0.333
O26 2.100 -2.968 0.458
C27 -0.764 2.129 -2.412

Bonds of each atom but hydrogen, with their lengths:
O1: C23 1.222
C2: C4 1.494, H8 1.080, H11 1.078, C27 1.505
C3: C4 1.507, N12 1.462, C23 1.524, H24 1.095
C4: C2 1.494, C3 1.507, H14 1.083, C27 1.506
C7: C9 1.502, C15 1.530, H20 1.087, H22 1.090
C9: C7 1.502, O19 1.203, O26 1.353
N12: C3 1.462, H13 1.012, H16 1.012
C15: C7 1.530, H10 1.088, N17 1.445, H21 1.087
N17: C15 1.445, C23 1.352, H25 1.008
O19: C9 1.203
C23: O1 1.222, C3 1.524, N17 1.352
O26: C9 1.353, H18 0.964
C27: C2 1.505, C4 1.506, H5 1.079, H6 1.081

Double bonds: O1=C23, C9=O19

C3 [C@@H]: H24, C23, C4 clockwise seen from N12

SMILES: N[C@@H](C(=O)NCCC(=O)O)C1CC1

Atoms in the order of the SMILES: N12, C3, C23, O1, N17, C15, C7, C9, O19, O26, C4, C27, C2


atom x y z
H1 -0.610 1.412 -0.755
H2 -1.165 -0.909 -2.598
H3 1.752 -0.399 -0.421
C4 -0.708 0.731 1.285
O5 1.613 1.427 0.985
H6 -1.026 -1.538 -0.195
H7 1.504 2.104 1.656
H8 -1.294 0.020 1.875
C9 -0.210 -0.917 -2.072
C10 -0.398 -0.728 -0.577
C11 0.768 0.328 1.330
H12 -0.871 1.725 1.700
H13 0.405 -0.112 -2.477
H14 -2.136 0.602 -0.383
H15 1.171 -1.700 0.610
C16 -1.064 0.594 -0.191
H17 0.286 -1.862 -2.293
C18 0.924 -0.716 0.214
H19 1.060 -0.061 2.307

Bonds of each atom but hydrogen, with their lengths:
C4: H8 1.094, C11 1.531, H12 1.089, C16 1.524
O5: H7 0.959, C11 1.429
C9: H2 1.090, C10 1.519, H13 1.091, H17 1.090
C10: H6 1.094, C9 1.519, C16 1.530, C18 1.541
C11: C4 1.531, O5 1.429, C18 1.536, H19 1.091
C16: H1 1.092, C4 1.524, C10 1.530, H14 1.089
C18: H3 1.091, C10 1.541, C11 1.536, H15 1.089

C11 [C@H]: H19, O5, C18 anticlockwise seen from C4

SMILES: C[C@@H]1CC[C@H](O)C1

Atoms in the order of the SMILES: C9, C10, C16, C4, C11, O5, C18


atom x y z
H1 2.347 -2.057 -2.180
H2 2.553 3.110 -0.511
C3 1.266 1.082 0.891
H4 0.851 -0.150 -2.338
H5 1.593 -2.532 -0.560
O6 2.760 2.953 1.599
H7 2.106 0.817 0.244
H8 0.682 2.919 1.965
C9 -3.536 -1.614 -1.012
H10 -0.071 1.649 -0.702
H11 -4.117 -2.382 -0.507
C12 2.234 -0.713 2.348
H13 -1.745 0.118 -1.894
H14 -0.184 -1.210 0.354
C15 -0.046 0.920 0.116
C16 0.794 -0.814 -1.478
H17 0.492 0.344 2.819
H18 -1.678 -2.771 -0.911
H19 2.215 -1.315 3.245
H20 1.890 4.524 0.458
C21 1.297 0.201 2.104
H22 -3.383 0.433 -0.044
H23 3.048 -0.875 1.653
C24 1.622 -1.856 -1.405
H25 -0.885 1.161 0.777
C26 -2.131 -1.994 -1.529
H27 -2.625 -0.901 0.847
C28 -1.639 -0.601 -1.076
C29 -0.254 -0.481 -0.461
H30 -2.019 -2.264 -2.575
C31 1.436 2.525 1.288
C32 2.134 3.471 0.421
C33 -2.873 -0.522 -0.145
H34 -4.141 -1.174 -1.803

Bonds of each atom but hydrogen, with their lengths:
C3: H7 1.093, C15 1.532, C21 1.499, C31 1.506
O6: C31 1.426, C32 1.431
C9: H11 1.087, C26 1.545, C33 1.544, H34 1.089
C12: H19 1.080, C21 1.332, H23 1.083
C15: C3 1.532, H10 1.096, H25 1.095, C29 1.529
C16: H4 1.088, C24 1.333, C29 1.498
C21: C3 1.499, C12 1.332, H17 1.086
C24: H1 1.080, H5 1.083, C16 1.333
C26: C9 1.545, H18 1.091, C28 1.545, H30 1.086
C28: H13 1.094, C26 1.545, C29 1.520, C33 1.548
C29: H14 1.096, C15 1.529, C16 1.498, C28 1.520
C31: C3 1.506, O6 1.426, H8 1.087, C32 1.461
C32: H2 1.084, O6 1.431, H20 1.082, C31 1.461
C33: C9 1.544, H22 1.087, H27 1.091, C28 1.548

Double bonds: C12=C21, C16=C24

C29 [C@@H]: H14, C15, C28 clockwise seen from C16
C3 [C@H]: H7, C21, C31 anticlockwise seen from C15

SMILES: C=C[C@@H](C[C@H](C=C)[C@@H]1CO1)C1CCC1

Atoms in the order of the SMILES: C24, C16, C29, C15, C3, C21, C12, C31, C32, O6, C28, C33, C9, C26


atom x y z
H1 1.125 0.236 1.761
B2 -0.779 0.823 -0.251
H3 -2.593 -1.119 1.585
H4 1.293 -0.117 -2.039
C5 -1.503 -0.400 -0.856
C6 1.586 -0.046 -0.991
H7 -0.947 -0.912 -1.643
H8 0.767 1.961 1.726
C9 0.781 1.014 -0.246
H10 1.447 -1.031 -0.540
H11 -2.329 -2.893 -0.014
H12 2.654 0.177 -0.961
H13 -1.432 1.646 0.326
H14 2.353 1.372 1.217
C15 1.283 1.159 1.200
H16 -0.417 -2.008 1.127
H17 0.948 1.986 -0.732
H18 -2.518 -0.187 -1.194
Si19 -1.721 -1.661 0.525

Bonds of each atom but hydrogen, with their lengths:
B2: C5 1.545, C9 1.572, H13 1.199
C5: B2 1.545, H7 1.091, H18 1.091, Si19 1.883
C6: H4 1.091, C9 1.525, H10 1.092, H12 1.091
C9: B2 1.572, C6 1.525, C15 1.538, H17 1.099
C15: H1 1.092, H8 1.089, C9 1.538, H14 1.091
Si19: H3 1.476, C5 1.883, H11 1.476, H16 1.478

SMILES: CC(C)BC[SiH3]

Atoms in the order of the SMILES: C15, C9, C6, B2, C5, Si19


atom x y z
P1 -2.082 1.080 0.477
H2 -0.207 2.599 0.957
C3 -2.281 2.139 -1.003
C4 -0.086 -1.039 0.633
H5 -0.659 1.626 2.374
H6 -2.747 1.565 -1.801
C7 -1.042 2.183 1.520
H8 3.378 -1.502 0.394
C9 0.766 -1.599 -0.260
C10 1.802 -2.669 -0.168
H11 -1.663 2.994 1.899
N12 -0.338 0.006 -1.355
O13 0.632 -1.000 -1.457
H14 -0.226 -1.307 1.665
H15 1.616 -3.414 -0.942
C16 -0.760 -0.025 -0.114
H17 1.691 -3.168 0.793
H18 -2.941 2.966 -0.739
N19 3.179 -2.204 -0.306
H20 -1.328 2.526 -1.359
H21 3.301 -1.759 -1.206

Bonds of each atom but hydrogen, with their lengths:
P1: C3 1.831, C7 1.840, C16 1.822
C3: P1 1.831, H6 1.088, H18 1.091, H20 1.088
C4: C9 1.355, H14 1.075, C16 1.428
C7: P1 1.840, H2 1.090, H5 1.089, H11 1.089
C9: C4 1.355, C10 1.492, O13 1.345
C10: C9 1.492, H15 1.090, H17 1.089, N19 1.460
N12: O13 1.401, C16 1.311
O13: C9 1.345, N12 1.401
C16: P1 1.822, C4 1.428, N12 1.311
N19: H8 1.011, C10 1.460, H21 1.011

Aromatic bonds: C4:C9, C4:C16, C9:O13, N12:O13, N12:C16

SMILES: CP(C)c1cc(CN)on1

Atoms in the order of the SMILES: C3, P1, C7, C16, C4, C9, C10, N19, O13, N12


atom x y z
C1 0.757 -1.036 -1.979
Si2 0.846 -2.720 -1.187
C3 -0.045 0.190 0.007
H4 -0.277 3.215 2.189
H5 -1.391 2.397 3.314
H6 1.148 -3.714 -2.233
C7 -1.117 2.527 2.272
H8 -0.433 -3.073 -0.540
H9 0.354 1.044 -1.918
C10 0.370 0.105 -1.378
H11 -1.964 2.911 1.706
H12 1.050 -0.956 -3.021
N13 -0.386 1.335 0.476
H14 1.907 -2.768 -0.161
H15 -0.069 -0.692 0.646
O16 -0.751 1.235 1.808

Bonds of each atom but hydrogen, with their lengths:
C1: Si2 1.863, C10 1.346, H12 1.085
Si2: C1 1.863, H6 1.474, H8 1.476, H14 1.477
C3: C10 1.448, N13 1.283, H15 1.089
C7: H4 1.089, H5 1.085, H11 1.089, O16 1.421
C10: C1 1.346, C3 1.448, H9 1.083
N13: C3 1.283, O16 1.385
O16: C7 1.421, N13 1.385

Double bonds: C1=C10, C3=N13

N13=C3 E: O16 and C10 on opposite sides
C10=C1 Z: C3 and Si2 on the same side

SMILES: CO/N=C/C=C\[SiH3]

Atoms in the order of the SMILES: C7, O16, N13, C3, C10, C1, Si2


atom x y z
C1 0.910 2.674 0.422
H2 -0.206 -2.678 2.530
H3 0.912 2.053 1.306
C4 0.678 -2.682 -0.339
H5 0.929 4.868 -2.764
C6 0.908 4.244 -1.883
C7 -0.217 -3.486 0.520
C8 -0.571 -3.406 1.828
C9 -1.524 -4.449 2.050
C10 -0.241 -0.543 -0.242
H11 -2.268 -5.911 0.534
H12 1.070 -3.290 -1.149
H13 -0.925 3.251 -2.363
C14 -0.120 3.340 -1.647
C15 1.947 3.574 0.203
C16 -1.673 -5.078 0.858
O17 0.168 -0.383 0.880
C18 -1.243 1.572 -0.275
H19 -2.164 1.922 -0.732
H20 -2.028 -4.696 2.967
C21 -0.130 2.550 -0.498
H22 1.490 -2.261 0.246
H23 -1.403 1.385 0.784
O24 -0.029 -1.613 -1.006
C25 1.923 4.341 -0.947
H26 2.761 3.685 0.904
F27 2.918 5.214 -1.164
O28 -0.886 -4.509 -0.088
O29 -0.985 0.313 -0.937

Bonds of each atom but hydrogen, with their lengths:
C1: H3 1.080, C15 1.390, C21 1.394
C4: C7 1.478, H12 1.086, H22 1.086, O24 1.445
C6: H5 1.080, C14 1.389, C25 1.384
C7: C4 1.478, C8 1.357, O28 1.365
C8: H2 1.075, C7 1.357, C9 1.430
C9: C8 1.430, C16 1.356, H20 1.075
C10: O17 1.205, O24 1.332, O29 1.330
C14: C6 1.389, H13 1.081, C21 1.394
C15: C1 1.390, C25 1.383, H26 1.080
C16: C9 1.356, H11 1.074, O28 1.356
O17: C10 1.205
C18: H19 1.086, C21 1.498, H23 1.087, O29 1.446
C21: C1 1.394, C14 1.394, C18 1.498
O24: C4 1.445, C10 1.332
C25: C6 1.384, C15 1.383, F27 1.341
F27: C25 1.341
O28: C7 1.365, C16 1.356
O29: C10 1.330, C18 1.446

Double bond: C10=O17
Aromatic bonds: C1:C15, C1:C21, C6:C14, C6:C25, C7:C8, C7:O28, C8:C9, C9:C16, C14:C21, C15:C25, C16:O28

SMILES: O=C(OCc1ccc(F)cc1)OCc1ccco1

Atoms in the order of the SMILES: O17, C10, O29, C18, C21, C14, C6, C25, F27, C15, C1, O24, C4, C7, C8, C9, C16, O28